# Enthalpies of homolysis, calculated (isolated molecules, 298.15 K, machine-learned potential, ±0.5 kcal/mol)

## CN(C)c1ccc(N)s1

bond: radicals formed, enthalpy of homolysis (kcal/mol)
- C-N: [CH3] (methyl radical) + C[N]c1ccc(N)s1, 56.5
- N-H: CN(C)c1ccc([NH])s1 + [H] (hydrogen atom), 75.2
- C-H: [CH2]N(C)c1ccc(N)s1 + [H] (hydrogen atom), 90.4
- C-N: C[N]C + Nc1cc[c]s1, 97.0
- C-N: CN(C)c1cc[c]s1 + [NH2] (amino radical), 103.3
- C-H: CN(C)c1c[c]c(N)s1 + [H] (hydrogen atom), 114.9
- C-H: CN(C)c1[c]cc(N)s1 + [H] (hydrogen atom), 115.2

## CN(C)c1ccc(O)s1

- C-N: [CH3] (methyl radical) + C[N]c1ccc(O)s1, 57.9
- O-H: CN(C)c1ccc([O])s1 + [H] (hydrogen atom), 61.9
- C-H: [CH2]N(C)c1ccc(O)s1 + [H] (hydrogen atom), 90.8
- C-N: C[N]C + Oc1cc[c]s1, 97.6
- C-O: CN(C)c1cc[c]s1 + [OH] (hydroxyl radical), 109.4
- C-H: CN(C)c1[c]cc(O)s1 + [H] (hydrogen atom), 115.3
- C-H: CN(C)c1c[c]c(O)s1 + [H] (hydrogen atom), 115.9

## CN(C)c1ccc(S(C)=O)s1

- C-S: CN(C)c1ccc([S]=O)s1 + [CH3] (methyl radical), 50.5
- C-N: [CH3] (methyl radical) + C[N]c1ccc(S(C)=O)s1, 62.5
- C-S: CN(C)c1cc[c]s1 + C[S]=O, 70.2
- C-H: [CH2]N(C)c1ccc(S(C)=O)s1 + [H] (hydrogen atom), 91.5
- C-N: C[N]C + CS(=O)c1cc[c]s1, 99.6
- C-H: [CH2]S(=O)c1ccc(N(C)C)s1 + [H] (hydrogen atom), 101.3
- C-H: CN(C)c1c[c]c(S(C)=O)s1 + [H] (hydrogen atom), 115.5
- C-H: CN(C)c1[c]cc(S(C)=O)s1 + [H] (hydrogen atom), 116.0

## COC(=O)c1ccc(Br)s1

- C-Br: COC(=O)c1cc[c]s1 + [Br] (bromine atom), 83.3
- C-O: [CH3] (methyl radical) + [O]C(=O)c1ccc(Br)s1, 89.2
- C-H: [CH2]OC(=O)c1ccc(Br)s1 + [H] (hydrogen atom), 99.4
- C-O: C[O] (methoxy radical) + O=[C]c1ccc(Br)s1, 99.4
- C-C: CO[C]=O + Brc1cc[c]s1, 112.5
- C-H: COC(=O)c1[c]cc(Br)s1 + [H] (hydrogen atom), 116.7
- C-H: COC(=O)c1c[c]c(Br)s1 + [H] (hydrogen atom), 117.2

## COC(=O)c1ccc(C(=O)O)s1

- C-O: [CH3] (methyl radical) + [O]C(=O)c1ccc(C(=O)O)s1, 89.5
- C-H: [CH2]OC(=O)c1ccc(C(=O)O)s1 + [H] (hydrogen atom), 99.5
- C-O: C[O] (methoxy radical) + O=[C]c1ccc(C(=O)O)s1, 100.1
- C-O: COC(=O)c1ccc([C]=O)s1 + [OH] (hydroxyl radical), 108.5
- C-C: COC(=O)c1cc[c]s1 + O=[C]O, 110.2
- O-H: COC(=O)c1ccc(C([O])=O)s1 + [H] (hydrogen atom), 110.7
- C-C: CO[C]=O + O=C(O)c1cc[c]s1, 111.4
- C-H: COC(=O)c1c[c]c(C(=O)O)s1 + [H] (hydrogen atom), 117.1
- C-H: COC(=O)c1[c]cc(C(=O)O)s1 + [H] (hydrogen atom), 117.3

## COC(=O)c1ccc(C(C)(C)C)s1

- C-C: COC(=O)c1ccc([C](C)C)s1 + [CH3] (methyl radical), 71.8
- C-O: [CH3] (methyl radical) + CC(C)(C)c1ccc(C([O])=O)s1, 88.1
- C-O: C[O] (methoxy radical) + CC(C)(C)c1ccc([C]=O)s1, 98.8
- C-H: [CH2]OC(=O)c1ccc(C(C)(C)C)s1 + [H] (hydrogen atom), 99.1
- C-H: [CH2]C(C)(C)c1ccc(C(=O)OC)s1 + [H] (hydrogen atom), 102.5
- C-C: COC(=O)c1cc[c]s1 + C[C](C)C (tert-butyl radical), 105.0
- C-C: CO[C]=O + CC(C)(C)c1cc[c]s1, 112.8
- C-H: COC(=O)c1c[c]c(C(C)(C)C)s1 + [H] (hydrogen atom), 115.1
- C-H: COC(=O)c1[c]cc(C(C)(C)C)s1 + [H] (hydrogen atom), 116.4